## Deprotonation enthalpies, computed (isolated molecules, 298.15 K, from a machine-learned potential, ±0.02 eV)

### N#CCCS(=O)(=O)O

| ion formed | atom | deprotonation enthalpy (eV) |
| --- | --- | --- |
| N#CCCS(=O)(=O)[O-] | O | 13.305 |
| N#C[CH-]CS(=O)(=O)O | C | 15.016 |
| N#CC[CH-]S(=O)(=O)O | C | 15.294 |

### O=C(NC1CCCCCN1)NC12CCSC1Nc1[nH]ccc12

| ion formed | atom | deprotonation enthalpy (eV) |
| --- | --- | --- |
| O=C(NC1CCCCCN1)NC12CCSC1Nc1[n-]ccc12 | N | 14.658 |
| O=C(NC1CCCCCN1)NC12CCSC1[N-]c1[nH]ccc12 | N | 15.137 |
| O=C([N-]C12CCSC1Nc1[nH]ccc12)NC1CCCCCN1 | N | 15.175 |
| O=C([N-]C1CCCCCN1)NC12CCSC1Nc1[nH]ccc12 | N | 15.445 |
| O=C(NC1CCCCC[N-]1)NC12CCSC1Nc1[nH]ccc12 | N | 15.979 |

### Cc1ccc(C=COCCCO)cc1

| ion formed | atom | deprotonation enthalpy (eV) |
| --- | --- | --- |
| Cc1ccc(C=COCCC[O-])cc1 | O | 15.894 |

### COCOC(=O)NCN

| ion formed | atom | deprotonation enthalpy (eV) |
| --- | --- | --- |
| COCOC(=O)[N-]CN | N | 15.360 |
| COCOC(=O)NC[NH-] | N | 16.492 |